Dissociation curves (calculated, gas phase, molecules kept rigid in the shapes that they have in contact, zero with the same shapes far apart, machine-learned potential, ±0.4 kJ/mol)

CO[SiH2]CCO and N, H···N

distance (Å): interaction energy (kJ/mol)
- 1.66: -22.9
- 1.86: -36.8
- 2.06: -40.0
- 2.26: -38.2
- 2.46: -34.1
- 2.76: -26.7
- 3.06: -19.7
- 3.56: -10.6
- 4.06: -5.0
- 5.06: -0.6
- 6.06: -0.1
- 8.06: -0.3

F and c1cc[nH]c1, H···C

- 1.79: -12.9
- 1.99: -24.2
- 2.19: -26.7
- 2.39: -25.3
- 2.59: -22.4
- 2.89: -17.5
- 3.19: -13.4
- 3.69: -8.6
- 4.19: -5.6
- 5.19: -2.6
- 6.19: -1.4
- 8.19: -0.5